Computed heats of reaction (gas phase, 298.15 K, ±0.5 to 1.2 kcal/mol)

| reaction | type | reaction enthalpy (kcal/mol) | Gibbs energy of reaction (kcal/mol) |
| --- | --- | --- | --- |
| CO + COC([SiH3])(CC(=O)O)OC ⇌ COC(=O)CC([SiH3])(OC)OC + O | reverse of the hydrolysis of the C(=O)-O bond | -6.5 | -4.8 |
| CCC(=O)OC + COC([SiH3])OC ⇌ COC(=O)CC([SiH3])(OC)OC + C | reverse of the exchange of groups with methane | -5.5 | -1.7 |
| COC(=O)CC([SiH3])(OC)OCCl + Cl ⇌ COC(=O)CC([SiH3])(OC)OC + ClCl | reverse of the chlorination of a saturated carbon | 29.7 | 28.8 |
| COC([SiH3])(CC(=O)OCCl)OC + Cl ⇌ COC(=O)CC([SiH3])(OC)OC + ClCl | reverse of the chlorination of a saturated carbon | 27.6 | 26.6 |
| CCC([SiH3])(OC)OC + COC=O ⇌ COC(=O)CC([SiH3])(OC)OC + C | reverse of the exchange of groups with methane | -9.2 | -6.8 |
| CC(C)COC(=O)C=CCCO ⇌ O=C(C=CCCO)OCC1CC1 + [H][H] | reverse of the opening of the three-membered ring with hydrogen | 38.0 | 30.2 |
| O=C(OCC1CC1)C1CC=CCC1CCO ⇌ O=C(C=CCCO)OCC1CC1 + C=CC=C | reverse of the Diels-Alder reaction with 1,3-butadiene | 36.6 | 21.5 |
| CCCCOC(=O)C=CCCO ⇌ O=C(C=CCCO)OCC1CC1 + [H][H] | reverse of the opening of the three-membered ring with hydrogen | 36.2 | 28.6 |
| CC1CC1 + COC(=O)C=CCCO ⇌ O=C(C=CCCO)OCC1CC1 + C | reverse of the exchange of groups with methane | -5.5 | -3.0 |
| O=C(OCC1CC1)C(Br)C(Br)CCO ⇌ O=C(C=CCCO)OCC1CC1 + BrBr | reverse of the addition of bromine to the C=C bond | 23.1 | 11.2 |
| O=C(CCCCO)OCC1CC1 ⇌ O=C(C=CCCO)OCC1CC1 + [H][H] | reverse of the hydrogenation of the C=C bond | 26.5 | 16.8 |
| O=CCC=CC(=O)OCC1CC1 + [H][H] ⇌ O=C(C=CCCO)OCC1CC1 | reverse of the loss of hydrogen from the alcohol | -18.9 | -9.8 |
| O=C(C=CCCO)OCC1CC1Cl + Cl ⇌ O=C(C=CCCO)OCC1CC1 + ClCl | reverse of the chlorination of a saturated carbon | 27.1 | 25.3 |
| Oc1cocn1 + O=C=O ⇌ O=C(O)c1nc(O)co1 | reverse of the loss of carbon dioxide | 9.3 | 20.0 |
| CNC(=O)c1nc(O)co1 + O ⇌ O=C(O)c1nc(O)co1 + CN | reverse of the condensation of the acid with methylamine | 11.3 | 11.1 |
| COC(=O)c1nc(O)co1 + O ⇌ O=C(O)c1nc(O)co1 + CO | reverse of the esterification with methanol | 5.2 | 4.3 |
| O=C(O)c1nc(O)c(Cl)o1 + Cl ⇌ O=C(O)c1nc(O)co1 + ClCl | reverse of the chlorination of the aromatic ring | 23.9 | 23.7 |
| Cc1nc(O)co1 + O=CO ⇌ O=C(O)c1nc(O)co1 + C | reverse of the exchange of groups with methane | -0.4 | 2.1 |
| O=C(O)c1nc(O)c([N+](=O)[O-])o1 + O ⇌ O=C(O)c1nc(O)co1 + O[N+](=O)[O-] | reverse of the nitration of the aromatic ring with nitric acid | 24.0 | 22.2 |
| CC12NCCCC1CCCO2 + CNc1ncc2ccccc2n1 ⇌ c1ccc2nc(NCC34NCCCC3CCCO4)ncc2c1 + C | reverse of the exchange of groups with methane | -5.8 | -1.8 |
| O=[N+]([O-])c1ccc2cnc(NCC34NCCCC3CCCO4)nc2c1 + O ⇌ c1ccc2nc(NCC34NCCCC3CCCO4)ncc2c1 + O[N+](=O)[O-] | reverse of the nitration of the aromatic ring with nitric acid | 34.2 | 32.3 |
| Clc1cccc2cnc(NCC34NCCCC3CCCO4)nc12 + Cl ⇌ c1ccc2nc(NCC34NCCCC3CCCO4)ncc2c1 + ClCl | reverse of the chlorination of the aromatic ring | 33.0 | 31.9 |
| O=[N+]([O-])c1cccc2cnc(NCC34NCCCC3CCCO4)nc12 + O ⇌ c1ccc2nc(NCC34NCCCC3CCCO4)ncc2c1 + O[N+](=O)[O-] | reverse of the nitration of the aromatic ring with nitric acid | 25.8 | 23.8 |
| ClC1CNC2(CNc3ncc4ccccc4n3)OCCCC2C1 + Cl ⇌ c1ccc2nc(NCC34NCCCC3CCCO4)ncc2c1 + ClCl | reverse of the chlorination of a saturated carbon | 33.6 | 32.7 |
| ClC(Nc1ncc2ccccc2n1)C12NCCCC1CCCO2 + Cl ⇌ c1ccc2nc(NCC34NCCCC3CCCO4)ncc2c1 + ClCl | reverse of the chlorination of a saturated carbon | 35.4 | 34.4 |
| Clc1ccc2cnc(NCC34NCCCC3CCCO4)nc2c1 + Cl ⇌ c1ccc2nc(NCC34NCCCC3CCCO4)ncc2c1 + ClCl | reverse of the chlorination of the aromatic ring | 29.6 | 28.9 |
| CCCC(O)(C#N)CN ⇌ CCCC(=O)CN + C#N | reverse of the addition of hydrogen cyanide to the carbonyl group | 14.2 | 2.1 |
| CCCC + NCC=O ⇌ CCCC(=O)CN + C | reverse of the exchange of groups with methane | -10.1 | -8.6 |
| CCCC(CN)=NC + O ⇌ CCCC(=O)CN + CN | reverse of the imine formation with methylamine | -0.5 | -1.6 |
| CCCC(O)(O)CN ⇌ CCCC(=O)CN + O | reverse of the hydration of the carbonyl group | 8.1 | -4.4 |
| NCC(=O)CCCCl + Cl ⇌ CCCC(=O)CN + ClCl | reverse of the chlorination of a saturated carbon | 29.7 | 28.9 |
| CCCC(O)(CN)OC ⇌ CCCC(=O)CN + CO | reverse of the addition of methanol to the carbonyl group | 10.9 | -3.0 |
| CCCC(O)CN ⇌ CCCC(=O)CN + [H][H] | reverse of the hydrogenation of the C=O bond | 15.6 | 6.1 |
| CCCC(=O)C(N)Cl + Cl ⇌ CCCC(=O)CN + ClCl | reverse of the chlorination of a saturated carbon | 33.3 | 32.4 |
| CCNC=O + CCS ⇌ CCNC(=O)CS + C | reverse of the exchange of groups with methane | -8.8 | -6.5 |
| CCNC(=O)C(S)Cl + Cl ⇌ CCNC(=O)CS + ClCl | reverse of the chlorination of a saturated carbon | 25.4 | 24.7 |
| CCN + O=C(O)CS ⇌ CCNC(=O)CS + O | reverse of the hydrolysis of the C(=O)-N bond | -9.2 | -7.7 |
| O=C(CS)NCCCl + Cl ⇌ CCNC(=O)CS + ClCl | reverse of the chlorination of a saturated carbon | 29.2 | 28.3 |
| FCSC(Cl)Cc1ccccc1 + Cl ⇌ FCSCCc1ccccc1 + ClCl | reverse of the chlorination of a saturated carbon | 28.7 | 28.2 |
| FCSCC(Cl)c1ccccc1 + Cl ⇌ FCSCCc1ccccc1 + ClCl | reverse of the chlorination of a saturated carbon | 29.8 | 29.0 |
| CCc1ccccc1 + CSCF ⇌ FCSCCc1ccccc1 + C | reverse of the exchange of groups with methane | -4.1 | -1.1 |
| O=S(CF)CCc1ccccc1 + O ⇌ FCSCCc1ccccc1 + OO | reverse of the oxidation of the sulfur atom with hydrogen peroxide | 46.9 | 46.1 |
| O=[N+]([O-])c1ccccc1CCSCF + O ⇌ FCSCCc1ccccc1 + O[N+](=O)[O-] | reverse of the nitration of the aromatic ring with nitric acid | 28.1 | 26.3 |
| O=[N+]([O-])c1ccc(CCSCF)cc1 + O ⇌ FCSCCc1ccccc1 + O[N+](=O)[O-] | reverse of the nitration of the aromatic ring with nitric acid | 30.7 | 29.1 |
| FCSCCc1cccc(Cl)c1 + Cl ⇌ FCSCCc1ccccc1 + ClCl | reverse of the chlorination of the aromatic ring | 29.3 | 28.7 |
| FCSCCc1ccc(Cl)cc1 + Cl ⇌ FCSCCc1ccccc1 + ClCl | reverse of the chlorination of the aromatic ring | 29.2 | 28.6 |
| C[Si](C)(C)C(O)C(Cl)[N+](=O)[O-] + Cl ⇌ C[Si](C)(C)C(O)C[N+](=O)[O-] + ClCl | reverse of the chlorination of a saturated carbon | 24.1 | 23.0 |
| C[Si](C)(C)C(O)CN + 2 O ⇌ C[Si](C)(C)C(O)C[N+](=O)[O-] + 3 [H][H] | reverse of the reduction of the nitro group with hydrogen | 102.9 | 99.6 |
| CC[N+](=O)[O-] + C[Si](C)(C)CO ⇌ C[Si](C)(C)C(O)C[N+](=O)[O-] + C | reverse of the exchange of groups with methane | -7.6 | -4.3 |
| CC(O)[Si](C)(C)C + C[N+](=O)[O-] ⇌ C[Si](C)(C)C(O)C[N+](=O)[O-] + C | reverse of the exchange of groups with methane | -7.1 | -3.9 |
| C[Si](C)(C)C(O)(Cl)C[N+](=O)[O-] + Cl ⇌ C[Si](C)(C)C(O)C[N+](=O)[O-] + ClCl | reverse of the chlorination of a saturated carbon | 33.5 | 32.3 |
| C[Si](C)(C)C(=O)C[N+](=O)[O-] + [H][H] ⇌ C[Si](C)(C)C(O)C[N+](=O)[O-] | reverse of the loss of hydrogen from the alcohol | -22.0 | -13.1 |
| C[Si](C)(C)C=C[N+](=O)[O-] + O ⇌ C[Si](C)(C)C(O)C[N+](=O)[O-] | reverse of the loss of water | -7.2 | 4.1 |
| FC(F)(F)OBCCCl + Cl ⇌ CCBOC(F)(F)F + ClCl | reverse of the chlorination of a saturated carbon | 28.5 | 28.0 |
| CC(Cl)BOC(F)(F)F + Cl ⇌ CCBOC(F)(F)F + ClCl | reverse of the chlorination of a saturated carbon | 28.0 | 27.2 |
| CBOC(F)(F)F + CC ⇌ CCBOC(F)(F)F + C | reverse of the exchange of groups with methane | -0.3 | 0.8 |
| CCCC(OC)(OC)C(C)(C)C + CO ⇌ COC(CCCO)(OC)C(C)(C)C + C | reverse of the exchange of groups with methane | -5.9 | -3.9 |
| C=CCC(OC)(OC)C(C)(C)C + O ⇌ COC(CCCO)(OC)C(C)(C)C | reverse of the loss of water | -7.1 | 3.9 |
| COC(CCCO)(OC)C(C)(C)CCl + Cl ⇌ COC(CCCO)(OC)C(C)(C)C + ClCl | reverse of the chlorination of a saturated carbon | 28.0 | 27.5 |
| COC(CCC=O)(OC)C(C)(C)C + [H][H] ⇌ COC(CCCO)(OC)C(C)(C)C | reverse of the loss of hydrogen from the alcohol | -15.5 | -6.8 |
| COC(CCCO)(OCCl)C(C)(C)C + Cl ⇌ COC(CCCO)(OC)C(C)(C)C + ClCl | reverse of the chlorination of a saturated carbon | 32.9 | 32.6 |
| CC + CC1CC(NC=O)CCC1=O ⇌ CC(=O)NC1CCC(=O)C(C)C1 + C | reverse of the exchange of groups with methane | -8.9 | -8.7 |
| CC(=O)NC1CCC(=NO)C(C)C1 + O ⇌ CC(=O)NC1CCC(=O)C(C)C1 + NO | reverse of the oxime formation | 10.6 | 8.7 |
| CC(=O)NC1CCC(O)(O)C(C)C1 ⇌ CC(=O)NC1CCC(=O)C(C)C1 + O | reverse of the hydration of the carbonyl group | 7.0 | -5.0 |
| COC1(O)CCC(NC(C)=O)CC1C ⇌ CC(=O)NC1CCC(=O)C(C)C1 + CO | reverse of the addition of methanol to the carbonyl group | 10.4 | -3.4 |
| CC(=O)O + CC1CC(N)CCC1=O ⇌ CC(=O)NC1CCC(=O)C(C)C1 + O | reverse of the hydrolysis of the C(=O)-N bond | -5.3 | -4.4 |
| CN=C1CCC(NC(C)=O)CC1C + O ⇌ CC(=O)NC1CCC(=O)C(C)C1 + CN | reverse of the imine formation with methylamine | 0.2 | -1.1 |
| CC1CC(NC(=O)CCl)CCC1=O + Cl ⇌ CC(=O)NC1CCC(=O)C(C)C1 + ClCl | reverse of the chlorination of a saturated carbon | 27.1 | 25.8 |
| CC(=O)NC1CCC(O)C(C)C1 ⇌ CC(=O)NC1CCC(=O)C(C)C1 + [H][H] | reverse of the hydrogenation of the C=O bond | 15.2 | 6.3 |